Geometry and vibrations, calculated (gas phase, Å, at the energy minimum)

**C=C[C@H](S/C=C/C(F)(F)F)c1cccs1, C10H9F3S2**

24
C10H9F3S2
C 1.411 -1.727 -1.292
C 1.192 -1.124 -0.125
C -0.148 -0.602 0.286
S -0.129 1.232 0.426
C 0.338 1.670 -1.191
C 0.196 2.902 -1.682
C 0.667 3.260 -3.047
F 1.168 2.216 -3.715
F -0.331 3.763 -3.789
F 1.622 4.201 -3.008
C -0.608 -1.128 1.609
C -1.744 -1.848 1.857
C -1.881 -2.209 3.225
C -0.845 -1.752 3.987
S 0.295 -0.881 3.054
H 0.610 -1.876 -2.005
H 2.391 -2.095 -1.558
H 1.999 -0.977 0.584
H -0.898 -0.869 -0.460
H 0.798 0.890 -1.785
H -0.254 3.711 -1.125
H -2.451 -2.107 1.084
H -2.707 -2.777 3.623
H -0.692 -1.873 5.046

Frequencies (harmonic, cm-1): 19, 24, 33, 49, 80, 82, 117, 148, 186, 220, 243, 282, 323, 355, 398, 401, 434, 519, 563, 570, 586, 588, 661, 672, 711, 714, 768, 801, 816, 847, 853, 874, 888, 916, 945, 955, 972, 1012, 1062, 1100, 1144, 1160, 1171, 1192, 1208, 1251, 1277, 1306, 1308, 1321, 1334, 1398, 1459, 1479, 1577, 1676, 1683, 3073, 3144, 3164, 3178, 3201, 3211, 3228, 3242, 3256
Zero-point energy: 105.0 kcal/mol
Entropy at 298.15 K (vibrations below 60 cm^-1 counted as 60): 528.4 J/(mol K)
Rotational constants (GHz): 1.250, 0.182, 0.175

**C=C[C@H](S/C=C\C(F)(F)F)c1cccs1, C10H9F3S2**

24
C10H9F3S2
C 1.710 1.432 2.610
C 0.788 0.484 2.462
C -0.060 0.283 1.233
S 0.217 -1.455 0.725
C -0.982 -1.554 -0.536
C -1.314 -2.607 -1.288
C -0.728 -3.971 -1.208
F -0.249 -4.362 -2.398
F -1.649 -4.880 -0.853
F 0.274 -4.059 -0.329
C 0.180 1.258 0.127
C -0.565 2.372 -0.154
C -0.046 3.125 -1.243
C 1.081 2.560 -1.767
S 1.513 1.118 -0.952
H 1.926 2.144 1.826
H 2.267 1.513 3.532
H 0.596 -0.217 3.266
H -1.110 0.359 1.528
H -1.497 -0.620 -0.728
H -2.082 -2.501 -2.040
H -1.448 2.642 0.407
H -0.492 4.031 -1.622
H 1.671 2.904 -2.600

Frequencies (harmonic, cm-1): 16, 26, 32, 51, 69, 103, 120, 150, 171, 249, 262, 284, 310, 366, 457, 463, 514, 534, 562, 569, 584, 596, 648, 704, 712, 719, 727, 766, 768, 827, 849, 873, 881, 916, 955, 956, 963, 1017, 1055, 1074, 1102, 1161, 1171, 1186, 1223, 1236, 1252, 1309, 1319, 1331, 1400, 1408, 1449, 1479, 1573, 1672, 1688, 3038, 3152, 3161, 3163, 3205, 3210, 3224, 3248, 3253
Zero-point energy: 105.1 kcal/mol
Entropy at 298.15 K (vibrations below 60 cm^-1 counted as 60): 523.3 J/(mol K)
Rotational constants (GHz): 0.883, 0.253, 0.222

**C=CO[C@H](/C=C\c1cccs1)P(C)C, C11H15OPS**

29
C11H15OPS
C -1.640 -0.484 -2.304
C -1.582 -1.602 -1.580
O -0.878 -1.831 -0.439
C -0.103 -0.737 0.060
C 1.142 -0.588 -0.752
C 1.705 0.558 -1.161
C 1.216 1.901 -0.873
C 0.624 2.407 0.259
C 0.281 3.779 0.140
C 0.621 4.300 -1.076
S 1.360 3.129 -2.079
P 0.300 -1.019 1.856
C 1.049 -2.690 1.745
C -1.373 -1.469 2.461
H -2.272 -0.483 -3.177
H -1.087 0.413 -2.074
H -2.135 -2.489 -1.853
H -0.703 0.178 0.023
H 1.602 -1.524 -1.047
H 2.585 0.492 -1.790
H 0.495 1.824 1.159
H -0.185 4.356 0.924
H 0.475 5.306 -1.433
H 2.043 -2.624 1.305
H 1.157 -3.086 2.755
H 0.433 -3.369 1.157
H -2.020 -0.593 2.423
H -1.815 -2.268 1.869
H -1.295 -1.784 3.501

Frequencies (harmonic, cm-1): 29, 43, 55, 79, 88, 126, 158, 166, 186, 204, 205, 224, 254, 265, 309, 368, 410, 436, 518, 540, 571, 590, 631, 686, 708, 712, 730, 735, 760, 774, 820, 841, 847, 865, 870, 894, 902, 925, 971, 974, 986, 988, 1021, 1062, 1070, 1095, 1144, 1212, 1221, 1256, 1286, 1312, 1325, 1336, 1358, 1393, 1430, 1445, 1464, 1473, 1476, 1478, 1485, 1567, 1674, 1678, 3027, 3036, 3038, 3124, 3127, 3133, 3134, 3155, 3174, 3174, 3201, 3204, 3223, 3255, 3269
Zero-point energy: 145.8 kcal/mol
Entropy at 298.15 K (vibrations below 60 cm^-1 counted as 60): 529.9 J/(mol K)
Rotational constants (GHz): 0.881, 0.326, 0.289

**Sc1nccc(Cl)n1, C4H3ClN2S**

11
C4H3ClN2S
S -0.053 -2.915 -0.336
C -0.043 -1.169 -0.210
N -0.313 -0.526 -1.344
C -0.302 0.806 -1.268
C -0.030 1.492 -0.095
C 0.228 0.696 1.012
Cl 0.570 1.438 2.529
N 0.229 -0.623 0.983
H 0.252 -3.107 0.951
H -0.518 1.340 -2.183
H -0.020 2.568 -0.038

Frequencies (harmonic, cm-1): 159, 172, 199, 333, 371, 414, 435, 461, 623, 701, 784, 833, 835, 940, 996, 1003, 1110, 1196, 1208, 1251, 1365, 1446, 1583, 1600, 2721, 3189, 3243
Zero-point energy: 41.7 kcal/mol
Entropy at 298.15 K (vibrations below 60 cm^-1 counted as 60): 352.0 J/(mol K)
Rotational constants (GHz): 2.946, 0.941, 0.713

**CS[C@H]1CO[C@@H]2CCCS[C@@H]21, C8H14OS2**

25
C8H14OS2
C -2.356 -2.365 1.553
S -2.233 -0.591 1.834
C -1.616 -0.082 0.212
C -1.601 1.458 0.124
O -0.243 1.876 0.203
C 0.546 0.771 0.618
C 1.995 1.013 0.250
C 2.257 1.043 -1.249
C 1.874 -0.271 -1.907
S 0.099 -0.591 -1.795
C -0.142 -0.441 -0.003
H -3.048 -2.575 0.739
H -1.384 -2.802 1.333
H -2.740 -2.807 2.469
H -2.261 -0.524 -0.549
H -2.005 1.801 -0.827
H -2.178 1.903 0.938
H 0.469 0.653 1.707
H 2.303 1.953 0.708
H 2.594 0.222 0.711
H 3.318 1.233 -1.422
H 1.692 1.856 -1.706
H 2.090 -0.261 -2.974
H 2.423 -1.104 -1.462
H 0.145 -1.368 0.494

Frequencies (harmonic, cm-1): 44, 82, 103, 142, 159, 173, 193, 266, 291, 326, 344, 391, 436, 605, 660, 689, 710, 740, 768, 807, 835, 861, 921, 933, 946, 972, 976, 987, 1032, 1040, 1071, 1091, 1103, 1129, 1190, 1205, 1217, 1228, 1244, 1280, 1292, 1309, 1322, 1357, 1361, 1381, 1394, 1400, 1414, 1470, 1477, 1481, 1489, 1489, 1523, 2978, 3031, 3033, 3035, 3042, 3042, 3065, 3081, 3087, 3097, 3100, 3107, 3128, 3146
Zero-point energy: 133.4 kcal/mol
Entropy at 298.15 K (vibrations below 60 cm^-1 counted as 60): 442.1 J/(mol K)
Rotational constants (GHz): 1.517, 0.591, 0.517

**O=CCCC(Cl)Cl, C4H6Cl2O**

13
C4H6Cl2O
O 1.088 -0.688 1.741
C -0.113 -0.563 1.720
C -0.922 -0.371 0.469
C -0.100 -0.350 -0.809
C 0.847 0.829 -0.905
Cl -0.037 2.373 -0.833
Cl 1.769 0.737 -2.417
H -0.692 -0.591 2.659
H -1.652 -1.185 0.434
H -1.507 0.545 0.585
H -0.759 -0.329 -1.676
H 0.511 -1.251 -0.871
H 1.567 0.844 -0.097

Frequencies (harmonic, cm-1): 44, 114, 135, 226, 248, 282, 376, 391, 627, 698, 719, 814, 876, 938, 989, 1079, 1128, 1206, 1241, 1274, 1325, 1389, 1393, 1422, 1452, 1475, 1779, 2941, 3039, 3064, 3079, 3118, 3174
Zero-point energy: 60.1 kcal/mol
Entropy at 298.15 K (vibrations below 60 cm^-1 counted as 60): 375.0 J/(mol K)
Rotational constants (GHz): 2.468, 1.118, 0.918